## Computed conformers (isolated molecules, atoms numbered as in the SMILES, hydrogens last, ±0.1 kcal/mol)

### CCOc1sc(/C=C/Cc2nnns2)c2ccccc12

| conformer | shape | ΔE (kcal/mol) |
| --- | --- | --- |
| 1 | C1-C2-O3-C4 178°; C2-O3-C4-S5 4°; S5-C6-C7-C8 4°; C7-C8-C9-C10 114°; C8-C9-C10-N11 151° | 0.00 |
| 2 | C1-C2-O3-C4 -180°; C2-O3-C4-S5 1°; S5-C6-C7-C8 -1°; C7-C8-C9-C10 111°; C8-C9-C10-N11 148° | 0.00 |
| 3 | C1-C2-O3-C4 77°; C2-O3-C4-S5 17°; S5-C6-C7-C8 0°; C7-C8-C9-C10 113°; C8-C9-C10-N11 151° | 0.96 |
| 4 | C1-C2-O3-C4 179°; C2-O3-C4-S5 80°; S5-C6-C7-C8 -2°; C7-C8-C9-C10 113°; C8-C9-C10-N11 150° | 1.47 |
| 5 | C1-C2-O3-C4 177°; C2-O3-C4-S5 77°; S5-C6-C7-C8 0°; C7-C8-C9-C10 -110°; C8-C9-C10-N11 105° | 2.61 |

### CCOc1sc(/C=C\Cc2nnns2)c2ccccc12

| conformer | shape | ΔE (kcal/mol) |
| --- | --- | --- |
| 1 | C1-C2-O3-C4 -177°; C2-O3-C4-S5 -3°; S5-C6-C7-C8 -4°; C7-C8-C9-C10 76°; C8-C9-C10-N11 -166° | 0.00 |
| 2 | C1-C2-O3-C4 -179°; C2-O3-C4-S5 0°; S5-C6-C7-C8 -2°; C7-C8-C9-C10 96°; C8-C9-C10-N11 116° | 1.25 |
| 3 | C1-C2-O3-C4 -178°; C2-O3-C4-S5 -13°; S5-C6-C7-C8 112°; C7-C8-C9-C10 -52°; C8-C9-C10-N11 -56° | 1.60 |
| 4 | C1-C2-O3-C4 179°; C2-O3-C4-S5 1°; S5-C6-C7-C8 129°; C7-C8-C9-C10 120°; C8-C9-C10-N11 15° | 2.62 |

### CC(=O)c1cccnc1CC(=O)O

| conformer | shape | ΔE (kcal/mol) |
| --- | --- | --- |
| 1 | C1-C2-C4-C5 37°; N8-C9-C10-C11 -120°; C9-C10-C11-O12 -5°; C10-C11-O13-H22 179° | 0.00 |
| 2 | C1-C2-C4-C5 -21°; N8-C9-C10-C11 119°; C9-C10-C11-O12 -7°; C10-C11-O13-H22 179° | 0.12 |
| 3 | C1-C2-C4-C5 -6°; N8-C9-C10-C11 -110°; C9-C10-C11-O12 -172°; C10-C11-O13-H22 179° | 1.62 |
| 4 | C1-C2-C4-C5 30°; N8-C9-C10-C11 -36°; C9-C10-C11-O12 -149°; C10-C11-O13-H22 -9°; hydrogen bond O13-H···N8 1.75 Å | 2.26 |

### C=C(S)CO/C=C\C#CC

| conformer | shape | ΔE (kcal/mol) |
| --- | --- | --- |
| 1 | C1-C2-S3-H13 -153°; C1-C2-C4-O5 134°; C2-C4-O5-C6 -68°; C4-O5-C6-C7 149° | 0.00 |
| 2 | C1-C2-S3-H13 -153°; C1-C2-C4-O5 133°; C2-C4-O5-C6 -68°; C4-O5-C6-C7 150° | 0.00 |
| 3 | C1-C2-S3-H13 -140°; C1-C2-C4-O5 11°; C2-C4-O5-C6 82°; C4-O5-C6-C7 -3° | 0.66 |
| 4 | C1-C2-S3-H13 150°; C1-C2-C4-O5 -130°; C2-C4-O5-C6 -170°; C4-O5-C6-C7 179° | 1.22 |
| 5 | C1-C2-S3-H13 152°; C1-C2-C4-O5 -132°; C2-C4-O5-C6 -176°; C4-O5-C6-C7 161° | 1.24 |

### O=C(O)C1=C[C@@H](Oc2ccccc2)C1

| conformer | shape | ΔE (kcal/mol) |
| --- | --- | --- |
| 1 | O1-C2-O3-H15 0°; O1-C2-C4-C5 176°; C5-C6-O7-C8 174°; C6-O7-C8-C9 177° | 0.00 |
| 2 | O1-C2-O3-H15 0°; O1-C2-C4-C5 178°; C5-C6-O7-C8 -77°; C6-O7-C8-C9 -180° | 0.31 |
| 3 | O1-C2-O3-H15 0°; O1-C2-C4-C5 -2°; C5-C6-O7-C8 175°; C6-O7-C8-C9 177° | 0.44 |